A molecule relaxed and distorted, calculated positions (Å). Atoms in the order of the SMILES, hydrogens last

O=C(O)C[C@@H]1O[C@H]1[C@@H]1CO1

Relaxed:
atom x y z
O1 0.601 -1.074 1.757
C2 1.649 -0.806 1.229
O3 2.840 -1.051 1.807
C4 1.807 -0.163 -0.121
C5 0.497 -0.096 -0.844
O6 0.395 0.901 -1.867
C7 -0.395 1.043 -0.678
C8 -1.866 0.882 -0.819
C9 -2.573 -0.031 0.080
O10 -2.320 -0.383 -1.284
H11 2.651 -1.450 2.666
H12 2.549 -0.722 -0.690
H13 2.212 0.840 0.022
H14 0.038 -1.040 -1.110
H15 -0.080 1.859 -0.036
H16 -2.400 1.727 -1.237
H17 -3.613 0.153 0.316
H18 -1.993 -0.587 0.807

0.370 eV higher:
atom x y z
O1 0.579 -1.090 1.753
C2 1.638 -0.835 1.224
O3 2.801 -1.046 1.778
C4 1.842 -0.139 -0.076
C5 0.483 -0.113 -0.808
O6 0.385 0.901 -1.856
C7 -0.381 1.077 -0.679
C8 -1.884 0.905 -0.826
C9 -2.592 -0.038 0.067
O10 -2.305 -0.414 -1.279
H11 2.665 -1.455 2.680
H12 2.565 -0.726 -0.680
H13 2.211 0.830 0.032
H14 0.071 -1.036 -1.077
H15 -0.057 1.861 -0.044
H16 -2.408 1.745 -1.218
H17 -3.594 0.157 0.320
H18 -1.993 -0.605 0.830